Bond dissociation enthalpies, calculated (isolated molecules, 298.15 K, from a machine-learned potential, ±0.5 kcal/mol)

O=C1CC(=O)N(C(F)(F)F)C(=O)N1:

bond: radicals formed; bond dissociation enthalpy (kcal/mol)
C-H: O=C1[CH]C(=O)N(C(F)(F)F)C(=O)N1 + [H] (hydrogen atom); 92.7
C-N: O=C1CC(=O)NC(=O)[N]1 + F[C](F)F; 101.2
N-H: O=C1CC(=O)N(C(F)(F)F)C(=O)[N]1 + [H] (hydrogen atom); 120.0
C-F: O=C1CC(=O)N([C](F)F)C(=O)N1 + [F] (fluorine atom); 121.5

O=C1CC(=O)N(C2CC2)C(=O)N1:

C-H: O=C1[CH]C(=O)N(C2CC2)C(=O)N1 + [H] (hydrogen atom); 91.5
C-H: O=C1CC(=O)N([C]2CC2)C(=O)N1 + [H] (hydrogen atom); 105.5
C-H: O=C1CC(=O)N(C2[CH]C2)C(=O)N1 + [H] (hydrogen atom); 109.5
C-N: O=C1CC(=O)NC(=O)[N]1 + [CH]1CC1; 112.2
N-H: O=C1CC(=O)N(C2CC2)C(=O)[N]1 + [H] (hydrogen atom); 119.4

O=C1CC(=O)N(CCl)C(=O)N1:

C-Cl: [CH2]N1C(=O)CC(=O)NC1=O + [Cl] (chlorine atom); 78.9
C-H: O=C1[CH]C(=O)N(CCl)C(=O)N1 + [H] (hydrogen atom); 91.6
C-H: O=C1CC(=O)N([CH]Cl)C(=O)N1 + [H] (hydrogen atom); 100.5
C-N: O=C1CC(=O)NC(=O)[N]1 + [CH2]Cl; 102.3
N-H: O=C1CC(=O)N(CCl)C(=O)[N]1 + [H] (hydrogen atom); 120.1

O=C1CC(=O)N(CF)C(=O)N1:

C-H: O=C1[CH]C(=O)N(CF)C(=O)N1 + [H] (hydrogen atom); 91.7
C-H: O=C1CC(=O)N([CH]F)C(=O)N1 + [H] (hydrogen atom); 103.4
C-N: O=C1CC(=O)NC(=O)[N]1 + [CH2]F; 107.8
C-F: [CH2]N1C(=O)CC(=O)NC1=O + [F] (fluorine atom); 109.3
N-H: O=C1CC(=O)N(CF)C(=O)[N]1 + [H] (hydrogen atom); 120.1

O=C1CC(=O)N(CO)C(=O)N1:

C-H: O=C1[CH]C(=O)N(CO)C(=O)N1 + [H] (hydrogen atom); 91.6
C-O: [CH2]N1C(=O)CC(=O)NC1=O + [OH] (hydroxyl radical); 94.5
C-H: O=C1CC(=O)N([CH]O)C(=O)N1 + [H] (hydrogen atom); 96.5
C-N: O=C1CC(=O)NC(=O)[N]1 + [CH2]O; 106.4
O-H: [O]CN1C(=O)CC(=O)NC1=O + [H] (hydrogen atom); 107.6
N-H: O=C1CC(=O)N(CO)C(=O)[N]1 + [H] (hydrogen atom); 119.8

O=C1CC(=O)N(Cc2ccccc2)C(=O)N1:

C-H: O=C1[CH]C(=O)N(Cc2ccccc2)C(=O)N1 + [H] (hydrogen atom); 91.5
C-H: O=C1CC(=O)N([CH]c2ccccc2)C(=O)N1 + [H] (hydrogen atom); 92.0
C-N: O=C1CC(=O)NC(=O)[N]1 + [CH2]c1ccccc1 (benzyl radical); 94.6
C-C: [CH2]N1C(=O)CC(=O)NC1=O + [c]1ccccc1 (phenyl radical); 100.2
C-H: O=C1CC(=O)N(Cc2c[c]ccc2)C(=O)N1 + [H] (hydrogen atom); 112.7
C-H: O=C1CC(=O)N(Cc2cc[c]cc2)C(=O)N1 + [H] (hydrogen atom); 112.8
C-H: O=C1CC(=O)N(Cc2[c]cccc2)C(=O)N1 + [H] (hydrogen atom); 113.6
N-H: O=C1CC(=O)N(Cc2ccccc2)C(=O)[N]1 + [H] (hydrogen atom); 119.3